## Calculated conformers (isolated molecules, atoms numbered as in the SMILES, hydrogens last, machine-learned potential, ±0.4 kJ/mol)

### N=C(Cc1ccc(N)cc1)c1ccccc1

conformer: shape | energy above the lowest (kJ/mol)
1: N1-C2-C3-C4 -1°; C2-C3-C4-C5 -87°; C6-C7-N8-H22 27°; N1-C2-C11-C12 -175° | 0.00
2: N1-C2-C3-C4 -110°; C2-C3-C4-C5 -144°; C6-C7-N8-H22 -158°; N1-C2-C11-C12 0° | 4.90
3: N1-C2-C3-C4 -107°; C2-C3-C4-C5 -146°; C6-C7-N8-H22 -27°; N1-C2-C11-C12 -8° | 4.95
4: N1-C2-C3-C4 111°; C2-C3-C4-C5 -66°; C6-C7-N8-H22 -156°; N1-C2-C11-C12 -40° | 7.01
5: N1-C2-C3-C4 -112°; C2-C3-C4-C5 -112°; C6-C7-N8-H22 156°; N1-C2-C11-C12 -140° | 7.02

### CCCCN[N+](=O)[O-]

1: C1-C2-C3-C4 179°; C2-C3-C4-N5 180°; C3-C4-N5-N6 -66°; C4-N5-N6-O7 -28° | 0.00
2: C1-C2-C3-C4 -177°; C2-C3-C4-N5 -61°; C3-C4-N5-N6 -64°; C4-N5-N6-O7 -28° | 0.19
3: C1-C2-C3-C4 -60°; C2-C3-C4-N5 -56°; C3-C4-N5-N6 -63°; C4-N5-N6-O7 154° | 2.02
4: C1-C2-C3-C4 180°; C2-C3-C4-N5 180°; C3-C4-N5-N6 -174°; C4-N5-N6-O7 -25° | 2.28
5: C1-C2-C3-C4 -66°; C2-C3-C4-N5 -178°; C3-C4-N5-N6 -68°; C4-N5-N6-O7 -27° | 2.59